## Conformers, computed (gas phase, atoms numbered as in the SMILES, hydrogens last, ±0.1 kcal/mol)

### O=C[C@@H]1CCC[C@@H]1c1ccccc1

conformer: shape | relative energy (kcal/mol)
1: O1-C2-C3-C4 14°; C6-C7-C8-C9 146° | 0.00
2: O1-C2-C3-C4 11°; C6-C7-C8-C9 162° | 0.05
3: O1-C2-C3-C4 -135°; C6-C7-C8-C9 152° | 0.71
4: O1-C2-C3-C4 -11°; C6-C7-C8-C9 95° | 0.76
5: O1-C2-C3-C4 -112°; C6-C7-C8-C9 -173° | 0.94

### O=C[C@@H]1CCC[C@H]1c1ccccc1

1: O1-C2-C3-C4 117°; C6-C7-C8-C9 53° | 0.00
2: O1-C2-C3-C4 2°; C6-C7-C8-C9 51° | 0.88

### O=NOC1CCCC1

1: O1-N2-O3-C4 178°; N2-O3-C4-C5 165° | 0.00
2: O1-N2-O3-C4 -178°; N2-O3-C4-C5 100° | 0.80
3: O1-N2-O3-C4 -180°; N2-O3-C4-C5 67° | 1.65

17
O=NOC1CCCC1 conformer 1, 0.00 kcal/mol
O -1.4644 2.8800 1.8059
N -1.6909 1.9088 1.1837
O -0.5774 1.5334 0.4111
C -0.8787 0.3099 -0.3005
C 0.1790 0.1751 -1.3802
C 1.4273 -0.3409 -0.6399
C 0.9074 -0.9693 0.6770
C -0.6241 -0.8906 0.5951
H -1.8972 0.3781 -0.6780
H 0.3426 1.1116 -1.9090
H -0.1725 -0.5629 -2.1020
H 2.1062 0.4810 -0.4236
H 1.9734 -1.0596 -1.2472
H 1.2614 -0.3939 1.5298
H 1.2502 -1.9929 0.8118
H -1.0325 -1.7746 0.1018
H -1.1098 -0.7934 1.5643

17
O=NOC1CCCC1 conformer 2, 0.80 kcal/mol
O -1.2471 2.2710 -3.1721
N -1.0111 1.2646 -2.6163
O -0.7337 1.4936 -1.2517
C -0.4084 0.2575 -0.6021
C 1.0889 0.0602 -0.4249
C 1.1804 -0.9951 0.6859
C -0.1426 -0.8730 1.4916
C -0.9358 0.2567 0.8220
H -0.8452 -0.5553 -1.1863
H 1.5118 1.0110 -0.0961
H 1.5897 -0.2315 -1.3461
H 2.0568 -0.8412 1.3112
H 1.2677 -1.9919 0.2565
H 0.0345 -0.6664 2.5444
H -0.7007 -1.8067 1.4399
H -0.6910 1.2217 1.2688
H -2.0141 0.1247 0.8753

17
O=NOC1CCCC1 conformer 3, 1.65 kcal/mol
O 2.6439 -0.7703 2.2393
N 1.7748 -0.6102 1.4608
O 1.5529 0.7545 1.2347
C 0.4836 0.9392 0.2774
C -0.8820 0.4802 0.8182
C -1.5412 -0.2651 -0.3450
C -0.3574 -0.9277 -1.0479
C 0.6953 0.1805 -1.0451
H 0.5159 2.0141 0.1226
H -0.7114 -0.2085 1.6453
H -1.4753 1.3101 1.1958
H -2.0226 0.4424 -1.0236
H -2.2989 -0.9714 -0.0109
H -0.5946 -1.2824 -2.0491
H -0.0070 -1.7758 -0.4586
H 0.5051 0.8653 -1.8728
H 1.7189 -0.1747 -1.1411

### O=NO[C@@H]1CCC[C@@H]1Br

1: O1-N2-O3-C4 -177°; N2-O3-C4-C5 -145° | 0.00
2: O1-N2-O3-C4 -178°; N2-O3-C4-C5 -157° | 0.48
3: O1-N2-O3-C4 178°; N2-O3-C4-C5 35° | 2.75

17
O=NO[C@@H]1CCC[C@@H]1Br conformer 1, 0.00 kcal/mol
O -0.5988 3.6871 -0.4004
N -1.0238 2.6305 -0.6564
O -0.3527 1.6166 0.1045
C -0.8365 0.3266 -0.2750
C -0.8574 -0.5498 0.9707
C 0.6018 -1.0345 1.1542
C 1.3295 -0.6974 -0.1671
C 0.1943 -0.3942 -1.1345
Br 0.7454 0.6018 -2.6993
H -1.8009 0.4448 -0.7655
H -1.2382 0.0030 1.8258
H -1.5240 -1.3932 0.7921
H 1.0794 -0.5289 1.9896
H 0.6285 -2.1020 1.3619
H 1.9682 -1.4995 -0.5281
H 1.9396 0.1961 -0.0510
H -0.2546 -1.3071 -1.5216

17
O=NO[C@@H]1CCC[C@@H]1Br conformer 2, 0.48 kcal/mol
O 0.3776 -1.5878 -3.7222
N -0.2137 -1.1427 -2.8160
O 0.6680 -0.4902 -1.9077
C -0.0784 -0.0082 -0.7962
C 0.6667 1.1314 -0.1106
C 0.1681 1.1058 1.3519
C -0.7637 -0.1194 1.4586
C -0.3444 -1.0217 0.3110
Br 1.2890 -1.9876 0.7638
H -1.0553 0.3246 -1.1581
H 1.7338 0.9249 -0.1646
H 0.4833 2.0794 -0.6104
H -0.3582 2.0192 1.6190
H 1.0084 1.0022 2.0340
H -0.7161 -0.6190 2.4221
H -1.8015 0.1763 1.2863
H -1.0635 -1.7871 0.0391

17
O=NO[C@@H]1CCC[C@@H]1Br conformer 3, 2.75 kcal/mol
O -1.9995 -1.3192 -2.2938
N -1.1508 -1.0085 -1.5462
O -0.7884 0.3460 -1.7478
C 0.2197 0.7910 -0.8272
C 1.2496 -0.2734 -0.4452
C 0.7183 -0.9593 0.8374
C -0.5112 -0.1404 1.2800
C -0.3487 1.1759 0.5359
Br -1.9649 2.2338 0.4510
H 0.6571 1.6435 -1.3400
H 1.4231 -0.9672 -1.2636
H 2.1917 0.2352 -0.2429
H 0.4403 -1.9918 0.6431
H 1.4838 -0.9622 1.6109
H -0.5700 0.0095 2.3552
H -1.4326 -0.6251 0.9608
H 0.3824 1.8122 1.0322

### O=NO[C@@H]1CCC[C@H]1Br

1: O1-N2-O3-C4 -178°; N2-O3-C4-C5 -158° | 0.00
2: O1-N2-O3-C4 -179°; N2-O3-C4-C5 -128° | 1.50
3: O1-N2-O3-C4 -179°; N2-O3-C4-C5 -130° | 1.59
4: O1-N2-O3-C4 -180°; N2-O3-C4-C5 55° | 3.10

17
O=NO[C@@H]1CCC[C@H]1Br conformer 1, 0.00 kcal/mol
O -3.2079 -2.0575 -0.0992
N -2.6692 -1.0790 -0.4497
O -1.2583 -1.2025 -0.3112
C -0.6296 0.0360 -0.7015
C 0.8154 -0.2893 -1.0791
C 1.6566 -0.0649 0.2002
C 0.6470 0.3023 1.2976
C -0.5194 0.9117 0.5408
Br -0.0948 2.7310 -0.0340
H -1.2157 0.4870 -1.4984
H 0.8687 -1.3116 -1.4460
H 1.1396 0.3711 -1.8799
H 2.3563 0.7541 0.0477
H 2.2341 -0.9457 0.4701
H 1.0485 0.9651 2.0593
H 0.2768 -0.6004 1.7874
H -1.4479 0.9926 1.0960

17
O=NO[C@@H]1CCC[C@H]1Br conformer 2, 1.50 kcal/mol
O 2.9331 -2.3297 1.4469
N 2.4055 -1.2877 1.4163
O 1.2268 -1.3383 0.6084
C 0.6072 -0.0475 0.5658
C -0.8759 -0.1503 0.9488
C -1.6379 -0.0704 -0.3758
C -0.8057 0.9331 -1.1740
C 0.6126 0.4648 -0.8837
Br 1.9545 1.8351 -1.1906
H 1.1670 0.6064 1.2313
H -1.1374 0.7065 1.5708
H -1.0660 -1.0545 1.5220
H -2.6735 0.2388 -0.2533
H -1.6329 -1.0407 -0.8754
H -0.9508 1.9396 -0.7790
H -1.0217 0.9501 -2.2397
H 0.8951 -0.3553 -1.5388

17
O=NO[C@@H]1CCC[C@H]1Br conformer 3, 1.59 kcal/mol
O -1.2594 -3.7086 -0.3166
N -1.3326 -2.6150 -0.7229
O -0.3813 -1.7681 -0.0762
C -0.5107 -0.4238 -0.5688
C 0.8670 0.0832 -0.9739
C 1.4585 0.5961 0.3380
C 0.2773 1.3510 0.9520
C -0.9347 0.4774 0.6086
Br -2.5067 1.5411 0.1720
H -1.2389 -0.4341 -1.3765
H 0.7416 0.9149 -1.6701
H 1.4492 -0.6936 -1.4636
H 2.3306 1.2309 0.1978
H 1.7485 -0.2454 0.9685
H 0.1744 2.3217 0.4681
H 0.3643 1.5175 2.0229
H -1.2472 -0.1452 1.4407

17
O=NO[C@@H]1CCC[C@H]1Br conformer 4, 3.10 kcal/mol
O 2.3483 -1.6439 2.1651
N 1.4929 -1.1385 1.5394
O 2.0247 -0.1893 0.6393
C 0.9648 0.4219 -0.1153
C -0.1518 1.0518 0.7417
C -1.4141 0.2405 0.4324
C -1.2132 -0.1584 -1.0299
C 0.2486 -0.5748 -1.0376
Br 1.0218 -0.6480 -2.8162
H 1.4924 1.1720 -0.6968
H -0.2915 2.0856 0.4269
H 0.1166 1.0606 1.7951
H -2.3296 0.8047 0.5960
H -1.4492 -0.6521 1.0575
H -1.3542 0.7045 -1.6827
H -1.8681 -0.9561 -1.3725
H 0.3616 -1.5804 -0.6422

### O=P(O)(O)[C@@H]1CCC[C@@H]1c1ccccc1

1: O1-P2-O3-H16 23°; O1-P2-O4-H17 49°; O1-P2-C5-C6 60°; C8-C9-C10-C11 149° | 0.00
2: O1-P2-O3-H16 -27°; O1-P2-O4-H17 -48°; O1-P2-C5-C6 175°; C8-C9-C10-C11 153° | 0.15
3: O1-P2-O3-H16 31°; O1-P2-O4-H17 48°; O1-P2-C5-C6 63°; C8-C9-C10-C11 150° | 0.49